Computed positions (Å) and forces (kJ/mol/Å, ±0.9), a distorted molecule. Atoms in the order of the SMILES, hydrogens last

O/C=C\C=C\B(O)O

Energy above the relaxed shape: 29.2 kJ/mol

atom x y z Fx Fy Fz
O1 -1.525 -1.740 -2.365 -113.3 -199.2 94.5
C2 -0.862 -0.674 -2.695 203.3 256.5 294.5
C3 -0.184 0.169 -1.829 -59.1 -43.2 -102.2
C4 -0.100 0.000 -0.397 122.5 132.4 60.1
C5 0.625 0.836 0.451 -152.7 -196.8 -102.2
B6 0.692 0.541 1.966 -48.1 1.8 -33.9
O7 0.047 -0.562 2.469 7.0 -20.5 144.0
O8 1.328 1.446 2.741 46.4 49.9 7.8
H9 -1.464 -1.876 -1.410 -8.8 -5.2 -28.7
H10 -0.889 -0.480 -3.694 -2.9 46.7 -246.4
H11 0.312 1.041 -2.270 -21.4 -44.1 13.1
H12 -0.602 -0.835 0.055 -15.5 -33.3 23.2
H13 1.089 1.678 -0.008 42.6 52.9 -11.3
H14 0.071 -0.627 3.458 -1.7 8.3 -156.1
H15 1.375 1.236 3.665 1.8 -6.4 43.5